Vibrations of O=C(/C=C/CS)Cc1ccccc1, C11H12OS, computed (gas phase, harmonic)

Harmonic vibrations (cm^-1): 20, 38, 52, 78, 103, 154, 164, 230, 268, 299, 328, 368, 411, 469, 504, 532, 554, 628, 669, 712, 722, 748, 793, 820, 863, 864, 890, 933, 962, 992, 996, 1009, 1015, 1019, 1051, 1096, 1103, 1152, 1174, 1194, 1202, 1221, 1265, 1286, 1302, 1320, 1331, 1342, 1370, 1476, 1483, 1490, 1533, 1632, 1652, 1688, 1728, 2705, 3063, 3067, 3117, 3127, 3167, 3167, 3178, 3181, 3188, 3196, 3208
Zero-point energy: 125.3 kcal/mol
Entropy at 298.15 K (vibrations below 60 cm^-1 counted as 60): 478.5 J/(mol K)
Rotational constants (GHz): 1.021, 0.367, 0.299